Acidities of NCN1CCN(Cl)CC1 (calculated, isolated molecules, 298.15 K, from a machine-learned potential, ±2 kJ/mol):

ion formed,atom,deprotonation enthalpy (kJ/mol)
[NH-]CN1CCN(Cl)CC1,N,1607